# Geometry and vibrations, calculated (isolated molecules, Å, at the energy minimum)

## C#C[C@@H]1CS[C@@H](NC(C)=O)[C@H](OC(F)(F)F)C1, C10H12F3NO2S

29
C#C[C@@H]1CS[C@@H](NC(C)=O)[C@H](OC(F)(F)F)C1
C -0.09 0.67 0.52
C -0.81 -0.88 -1.36
H -0.88 -0.03 -2.04
C 0.23 -0.57 -0.30
S -1.66 0.43 1.42
H -2.13 -2.01 -0.08
C -3.91 -1.77 -2.73
H -3.70 -0.17 0.43
C -3.14 -1.51 -1.84
N 0.93 0.97 1.47
C -2.72 0.04 0.02
C -2.20 -1.17 -0.77
F 2.80 -1.36 0.48
H 1.28 0.23 2.06
F 3.49 -0.87 -1.50
H 2.68 3.32 2.91
C 2.43 -1.23 -0.81
H -0.18 1.54 -0.13
H 0.36 -1.42 0.38
H -0.47 -1.74 -1.93
F 2.06 -2.45 -1.21
O 1.17 3.13 0.82
H -4.59 -2.00 -3.51
C 1.52 2.20 1.53
O 1.48 -0.31 -0.98
C 2.67 2.31 2.50
H -2.80 0.90 -0.64
H 2.60 1.59 3.31
H 3.60 2.15 1.97

Frequencies (harmonic, cm-1): 18, 36, 41, 44, 56, 64, 84, 121, 137, 180, 195, 233, 256, 292, 311, 342, 380, 392, 412, 438, 462, 485, 486, 512, 574, 613, 631, 635, 642, 658, 661, 686, 774, 817, 848, 886, 908, 952, 963, 1004, 1031, 1058, 1060, 1088, 1118, 1137, 1170, 1171, 1180, 1241, 1247, 1261, 1265, 1294, 1302, 1329, 1338, 1357, 1374, 1398, 1408, 1418, 1470, 1477, 1497, 1500, 1549, 1765, 2174, 3039, 3051, 3056, 3057, 3066, 3092, 3115, 3122, 3133, 3166, 3461, 3640
Zero-point energy: 567.6 kJ/mol
Entropy at 298.15 K (vibrations below 60 cm^-1 counted as 60): 570.7 J/(mol K)
Rotational constants (GHz): 0.492, 0.327, 0.219

## C#C[C@@H]1CS[C@H](NC(C)=O)[C@@H](OC(F)(F)F)C1, C10H12F3NO2S

29
C#C[C@@H]1CS[C@H](NC(C)=O)[C@@H](OC(F)(F)F)C1
F 3.19 0.81 1.83
H 0.20 -5.47 -0.95
H -1.84 0.91 -1.19
H -1.57 1.88 -3.24
H -1.53 3.57 -2.68
H 1.45 0.91 0.13
H 1.82 -1.51 0.11
H -1.86 -1.57 -0.62
N -0.95 1.22 -0.85
H -0.59 1.84 1.11
F 1.68 2.25 2.31
C 0.09 -4.52 -0.50
C -0.03 -3.44 0.03
C 0.80 -1.13 0.01
H 0.01 -2.19 1.70
C -0.35 2.28 -1.48
F 2.22 0.73 3.75
O 1.08 0.12 2.02
S -1.95 -0.07 1.27
O 0.60 2.86 -0.99
C 0.74 0.25 0.63
C -0.63 0.92 0.53
C -1.63 -1.64 0.44
H 0.59 -1.05 -1.06
C -0.19 -2.12 0.63
H -0.13 2.89 -3.50
H -2.33 -2.35 0.89
C 2.02 0.96 2.46
C -0.94 2.66 -2.82

Frequencies (harmonic, cm-1): 20, 36, 44, 54, 66, 67, 102, 129, 135, 184, 187, 211, 239, 292, 316, 340, 391, 410, 447, 462, 477, 482, 512, 518, 598, 623, 634, 638, 653, 658, 670, 723, 765, 778, 837, 875, 907, 944, 988, 995, 1009, 1046, 1060, 1084, 1096, 1122, 1148, 1165, 1198, 1231, 1260, 1268, 1283, 1290, 1318, 1324, 1349, 1359, 1373, 1404, 1405, 1437, 1468, 1475, 1485, 1492, 1512, 1753, 2172, 3048, 3056, 3058, 3065, 3071, 3104, 3113, 3120, 3137, 3160, 3461, 3629
Zero-point energy: 568.3 kJ/mol
Entropy at 298.15 K (vibrations below 60 cm^-1 counted as 60): 566.5 J/(mol K)
Rotational constants (GHz): 0.412, 0.373, 0.250

## FC(F)(F)O[C@@H]1NS[C@@H]2OCC[C@H]12, C6H8F3NO2S

21
FC(F)(F)O[C@@H]1NS[C@@H]2OCC[C@H]12
C 0.74 0.51 -1.08
O -1.26 0.30 -2.22
N -1.10 -1.73 0.38
H -0.35 1.51 0.52
H -0.56 -2.13 -0.38
H -0.10 2.01 -2.40
O 0.94 -1.09 1.24
H 1.58 1.16 -0.83
H 1.12 -0.51 -1.18
F 2.73 -1.09 2.45
C -1.67 0.46 -0.87
H -2.33 1.32 -0.76
S -2.52 -1.01 -0.25
C 0.01 0.92 -2.34
H -0.88 -0.34 1.89
H 0.47 0.55 -3.26
C -0.38 -0.62 0.96
C -0.37 0.57 -0.02
F 0.84 -0.93 3.46
C 1.51 -0.60 2.36
F 1.58 0.74 2.34

Frequencies (harmonic, cm-1): 18, 54, 65, 119, 196, 210, 258, 310, 339, 364, 456, 464, 512, 587, 622, 647, 659, 707, 749, 769, 775, 842, 901, 903, 953, 960, 968, 1018, 1033, 1102, 1110, 1140, 1148, 1189, 1206, 1237, 1246, 1269, 1293, 1309, 1319, 1327, 1332, 1372, 1378, 1394, 1438, 1498, 1528, 3010, 3060, 3072, 3094, 3107, 3128, 3135, 3475
Zero-point energy: 403.0 kJ/mol
Entropy at 298.15 K (vibrations below 60 cm^-1 counted as 60): 443.0 J/(mol K)
Rotational constants (GHz): 1.334, 0.467, 0.388

## FC(F)(F)O[C@@H]1NS[C@H]2OCC[C@@H]21, C6H8F3NO2S

21
FC(F)(F)O[C@@H]1NS[C@H]2OCC[C@@H]21
C -0.81 0.21 0.15
H 0.98 -1.28 2.29
C -2.02 -0.04 -1.86
O -2.07 -1.26 -1.08
H -1.75 -0.28 -2.88
C -0.92 -1.24 -0.28
H -1.69 0.41 0.76
F 3.69 0.12 -0.05
O 1.56 -0.00 0.24
H -0.03 0.88 -1.75
H 0.53 1.16 1.61
C -0.96 0.89 -1.20
H -1.32 1.92 -1.13
F 2.69 1.83 0.79
S -0.95 -2.09 1.31
C 2.70 0.49 0.73
F 2.95 0.06 1.98
H -3.02 0.39 -1.84
H -0.05 -1.56 -0.86
C 0.37 0.23 1.07
N 0.11 -0.85 1.99

Frequencies (harmonic, cm-1): 34, 56, 73, 100, 123, 190, 193, 301, 341, 372, 442, 458, 490, 561, 601, 608, 633, 668, 674, 760, 812, 818, 869, 892, 929, 941, 994, 999, 1080, 1094, 1117, 1138, 1152, 1186, 1194, 1229, 1260, 1274, 1285, 1298, 1318, 1338, 1367, 1375, 1386, 1425, 1449, 1507, 1532, 3021, 3063, 3064, 3083, 3112, 3116, 3142, 3560
Zero-point energy: 401.3 kJ/mol
Entropy at 298.15 K (vibrations below 60 cm^-1 counted as 60): 452.1 J/(mol K)
Rotational constants (GHz): 1.237, 0.478, 0.392

## FC(F)(F)O[C@@H]1NS[C@H]2OCC[C@H]21, C6H8F3NO2S

21
FC(F)(F)O[C@@H]1NS[C@H]2OCC[C@H]21
C -1.76 0.03 0.12
H -2.45 0.55 -0.53
F 2.74 0.97 -2.07
S -1.40 -1.59 -0.65
C 0.67 -0.07 -0.46
H -0.40 1.74 -0.07
H 1.68 0.09 -0.09
H 0.83 -2.06 -0.90
F 2.17 -1.04 -2.54
F 1.51 0.59 -3.80
H -0.95 -1.32 2.23
H -0.31 1.65 2.25
H 0.82 0.31 2.09
C -0.38 0.72 0.30
N 0.31 -1.45 -0.29
O 0.61 0.39 -1.84
H -1.64 -0.07 3.30
C -0.17 0.66 1.82
O -2.34 -0.05 1.39
C -1.27 -0.28 2.30
C 1.73 0.23 -2.55

Frequencies (harmonic, cm-1): 32, 55, 69, 143, 170, 208, 233, 303, 353, 411, 443, 471, 525, 599, 625, 646, 666, 687, 702, 729, 815, 839, 858, 887, 913, 960, 975, 1000, 1017, 1071, 1088, 1109, 1141, 1177, 1200, 1232, 1247, 1264, 1290, 1300, 1318, 1330, 1339, 1355, 1389, 1393, 1435, 1493, 1524, 3044, 3076, 3102, 3123, 3132, 3142, 3146, 3547
Zero-point energy: 402.8 kJ/mol
Entropy at 298.15 K (vibrations below 60 cm^-1 counted as 60): 442.2 J/(mol K)
Rotational constants (GHz): 1.559, 0.436, 0.396